# Conformers, computed (isolated molecules, atoms numbered as in the SMILES, hydrogens last, machine-learned potential, ±0.1 kcal/mol)

## O=[N+]([O-])[C@@H]1CC[C@H](CO)CC1

conformer: shape, ΔE (kcal/mol)
1: O1-N2-C4-C5 -119°; C6-C7-C8-O9 176°; C7-C8-O9-H20 179°; N2 on C4 equatorial; C8 on C7 axial, 0.00
2: O1-N2-C4-C5 -119°; C6-C7-C8-O9 173°; C7-C8-O9-H20 81°; N2 on C4 equatorial; C8 on C7 axial, 0.88
3: O1-N2-C4-C5 -129°; C6-C7-C8-O9 175°; C7-C8-O9-H20 -68°, 4.16
4: O1-N2-C4-C5 91°; C6-C7-C8-O9 -58°; C7-C8-O9-H20 -178°, 4.18
5: O1-N2-C4-C5 -108°; C6-C7-C8-O9 -55°; C7-C8-O9-H20 -74°, 4.61

## O=[N+]([O-])[C@@H]1CC[C@@H]([N+](=O)[O-])CC1

1: O1-N2-C4-C5 -120°; C6-C7-N8-O9 -120°; N2 on C4 equatorial; N8 on C7 equatorial, 0.00
2: O1-N2-C4-C5 55°; C6-C7-N8-O9 -125°, 4.49
3: O1-N2-C4-C5 50°; C6-C7-N8-O9 96°, 5.04

## O[C@@H]1CC[C@@H](F)CC1

1: H9-O1-C2-C3 -177°; O1 on C2 axial; F6 on C5 axial, 0.00
2: H9-O1-C2-C3 -59°; O1 on C2 equatorial; F6 on C5 equatorial, 0.48
3: H9-O1-C2-C3 63°; O1 on C2 equatorial; F6 on C5 equatorial, 0.81
4: H9-O1-C2-C3 62°; O1 on C2 axial; F6 on C5 axial, 1.53
5: H9-O1-C2-C3 -57°, 6.06

## OC[C@@H]1CC[C@H](O)CC1

1: H10-O1-C2-C3 179°; O1-C2-C3-C4 -62°; C5-C6-O7-H19 56°; C2 on C3 equatorial; O7 on C6 axial, 0.00
2: H10-O1-C2-C3 -67°; O1-C2-C3-C4 -174°; C5-C6-O7-H19 59°; C2 on C3 equatorial; O7 on C6 axial, 0.05
3: H10-O1-C2-C3 -63°; O1-C2-C3-C4 65°; C5-C6-O7-H19 -177°; C2 on C3 equatorial; O7 on C6 axial, 0.42
4: H10-O1-C2-C3 -180°; O1-C2-C3-C4 62°; C5-C6-O7-H19 -63°; C2 on C3 equatorial; O7 on C6 axial, 0.70
5: H10-O1-C2-C3 -180°; O1-C2-C3-C4 -176°; C5-C6-O7-H19 -66°; C2 on C3 equatorial; O7 on C6 axial, 0.76